**Heats of reaction, computed (isolated molecules, 298.15 K, from a machine-learned potential, ±0.6 kcal/mol)**

reaction                                                                                         ΔH (kcal/mol)  Gibbs energy of reaction (kcal/mol)  log10 K
CCC1CCCC1CO + ClCl (chlorine) = OCC1CCCC1CCCl + Cl (hydrogen chloride)                           -28.7          -28.8                                21.1
CCC1CCCC1CO + C (methane) = CCC1CCCC1C + CO (methanol)                                           5.6            3.0                                  -2.2
CCC1CCCC1CO = C=C1CCCC1CC + O (water)                                                            6.3            -5.0                                 3.7
CCC1CCCC1CO + ClCl (chlorine) = CCC1CCCC1(Cl)CO + Cl (hydrogen chloride)                         -34.3          -33.5                                24.5
CCC1CCCC1CO = CCC1CCCC1C=O + [H][H] (hydrogen)                                                   16.4           7.3                                  -5.4
CCC1CCCC1Cc1ccccc1 + ClCl (chlorine) = CCC1CCCC1Cc1cccc(Cl)c1 + Cl (hydrogen chloride)           -29.7          -29.6                                21.7
CCC1CCCC1Cc1ccccc1 + O[N+](=O)[O-] (nitric acid) = CCC1CCCC1Cc1ccc([N+](=O)[O-])cc1 + O (water)  -31.1          -30.2                                22.1
CCC1CCCC1Cc1ccccc1 + C (methane) = CC (ethane) + CC1CCCC1Cc1ccccc1                               2.7            0.9                                  -0.7
CCC1CCCC1Cc1ccccc1 + ClCl (chlorine) = CC(Cl)C1CCCC1Cc1ccccc1 + Cl (hydrogen chloride)           -31.7          -30.9                                22.6
CCC1CCCC1Cc1ccccc1 + ClCl (chlorine) = CCC1C(Cl)CCC1Cc1ccccc1 + Cl (hydrogen chloride)           -32.0          -31.5                                23.1
CCC1CCCC1Cc1ccccc1 + O[N+](=O)[O-] (nitric acid) = CCC1CCCC1Cc1cccc([N+](=O)[O-])c1 + O (water)  -31.1          -29.3                                21.5
CCC1CCCC1Cc1ccccc1 + ClCl (chlorine) = CCC1CCCC1Cc1ccccc1Cl + Cl (hydrogen chloride)             -30.3          -29.4                                21.5
CCC1CCCC1Cc1ccccc1 + C (methane) = CCC1CCCC1C + Cc1ccccc1 (toluene)                              3.5            -0.3                                 0.2
CCC1CCCC1N + ClCl (chlorine) = CCC1CC(Cl)CC1N + Cl (hydrogen chloride)                           -31.5          -30.5                                22.4
CCC1CCCC1N + C (methane) = CC (ethane) + CC1CCCC1N                                               2.5            1.7                                  -1.2
CCC1CCCC1N + ClCl (chlorine) = NC1CCCC1CCCl + Cl (hydrogen chloride)                             -29.4          -28.6                                20.9
CCC1CCCC1N(C)C + ClCl (chlorine) = CC(Cl)C1CCCC1N(C)C + Cl (hydrogen chloride)                   -32.1          -31.6                                23.2
CCC1CCCC1N(C)C + ClCl (chlorine) = CCC1CCCC1N(C)CCl + Cl (hydrogen chloride)                     -34.5          -34.5                                25.3
CCC1CCCC1N(C)C + C (methane) = CC (ethane) + CC1CCCC1N(C)C                                       2.6            1.7                                  -1.3
CCC1CCCC1NC(C)=O + O (water) = CC(=O)O (acetic acid) + CCC1CCCC1N                                6.0            4.9                                  -3.6
CCC1CCCC1NC(C)=O + ClCl (chlorine) = CCC1CCCC1NC(=O)CCl + Cl (hydrogen chloride)                 -27.5          -26.1                                19.2
CCC1CCCC1NC(C)=O + ClCl (chlorine) = CCC1C(Cl)CCC1NC(C)=O + Cl (hydrogen chloride)               -32.5          -30.6                                22.4
CCC1CCCC1NC(C)=O + C (methane) = CC (ethane) + CC(=O)NC1CCCC1C                                   2.6            1.8                                  -1.3
CCC1CCCC1O + C (methane) = CC (ethane) + CC1CCCC1O                                               2.6            1.8                                  -1.3
CCC1CCCC1O = CCC1C=CCC1 + O (water)                                                              8.5            -2.4                                 1.7
CCC1CCCC1O + ClCl (chlorine) = CCC1C(O)CCC1Cl + Cl (hydrogen chloride)                           -32.0          -30.9                                22.7
CCC1CCCC1O = CCC1=CCCC1 + O (water)                                                              6.6            -4.5                                 3.3
CCC1CCCC1O = CCC1CCCC1=O + [H][H] (hydrogen)                                                     11.2           2.7                                  -2.0
CCC1CCCC1O + ClCl (chlorine) = CCC1CC(Cl)CC1O + Cl (hydrogen chloride)                           -31.3          -30.4                                22.3
CCC1CCCC1OC + C (methane) = CC (ethane) + COC1CCCC1C                                             2.6            0.8                                  -0.6
CCC1CCCC1OC + ClCl (chlorine) = CCC1(Cl)CCCC1OC + Cl (hydrogen chloride)                         -34.1          -33.6                                24.6
CCC1CCCC1OC + ClCl (chlorine) = CCC1CCCC1OCCl + Cl (hydrogen chloride)                           -33.2          -33.2                                24.3
CCC1CCCC1S + ClCl (chlorine) = CCC1(Cl)CCCC1S + Cl (hydrogen chloride)                           -33.9          -32.3                                23.7
CCC1CCCC1S + ClCl (chlorine) = CC(Cl)C1CCCC1S + Cl (hydrogen chloride)                           -32.3          -30.9                                22.6
CCC1CCCC1S + C (methane) = CC (ethane) + CC1CCCC1S                                               2.5            1.7                                  -1.2